Conformers of CS(=O)(=O)c1cc(F)nc(S)n1 (computed, gas phase, atoms numbered as in the SMILES, hydrogens last, from a machine-learned potential, ±0.4 kJ/mol):

| conformer | shape | relative energy (kJ/mol) |
| --- | --- | --- |
| 1 | C1-S2-C5-C6 139°; N9-C10-S11-H17 0° | 0.00 |
| 2 | C1-S2-C5-C6 -136°; N9-C10-S11-H17 -179° | 0.64 |